A distorted molecule, calculated positions (Å) and forces (eV/Å, ±0.009). Atoms in the order of the SMILES, hydrogens last

CC(=O)OC(=O)CB(O)O

Energy above the relaxed shape: 5.306 eV

atom x y z Fx Fy Fz
C1 2.416 -1.119 -1.487 -0.466 2.060 -2.174
C2 1.153 -0.620 -0.818 -1.071 -3.045 7.729
O3 0.845 -1.281 0.391 0.987 3.792 -6.978
O4 0.497 0.498 -1.284 3.940 -4.050 -1.604
C5 -0.597 1.077 -0.751 10.800 -8.512 15.542
O6 -1.216 1.674 -1.345 -12.821 11.180 -12.443
C7 -0.602 1.095 0.815 1.270 -6.097 -1.346
B8 -1.882 0.137 1.341 0.775 6.550 -3.638
O9 -3.117 0.644 1.115 -0.985 -13.841 11.423
O10 -1.713 -0.881 2.001 -1.499 -5.468 3.795
H11 3.160 -0.270 -1.596 -0.766 -0.945 0.462
H12 2.105 -1.272 -2.536 0.289 -0.166 0.171
H13 2.877 -2.038 -1.133 -0.524 0.377 0.567
H14 -0.855 1.970 1.185 -1.064 4.627 1.051
H15 0.394 0.766 1.274 -1.580 0.382 -0.821
H16 -3.085 1.234 0.609 0.274 14.094 -11.785
H17 -0.853 -1.196 2.019 2.442 -0.939 0.050